# Enthalpies of isomers, calculated (gas phase, 298.15 K, ±2 kJ/mol)

## C13H20FN3S

isomer: ΔH relative to the lowest isomer listed (kJ/mol)
F[C@]12CCCC[C@@H](Nc3ccn[nH]3)[C@H]1SCCC2: 0
Fc1[nH]nc(NCCC[C@H]2CC[C@H]3C[C@H]3C2)c1S: 128

## C5H6O2S2

2-methylsulfonylthiophene (CS(=O)(=O)c1cccs1): 5
C[S@](=O)c1ccc(S)o1: 111
CS(=O)(=O)c1ccsc1: 0
C#CCSSCC(=O)O: 67
C[S@](=O)c1ccc(O)s1: 75